Enthalpies of isomers (computed, gas phase, 298.15 K):

C8H12O2 (±0.2 kcal/mol):

isomer,ΔH relative to the lowest isomer listed (kcal/mol)
CC(=O)O/C=C(/C)C1CC1,1.3
CC(=O)O/C=C(\C)C1CC1,0.0

C10H11F3N2O6S (±0.3 kcal/mol):

isomer,ΔH relative to the lowest isomer listed (kcal/mol)
O=[N+]([O-])c1cc(S(=O)(=O)N[C@H]2CCC[C@@H]2OC(F)(F)F)co1,0.4
O=[N+]([O-])c1cc(S(=O)(=O)N[C@H]2CCC[C@H]2OC(F)(F)F)co1,0.0

C16H22N2O3S2 (±0.3 kcal/mol):

isomer,ΔH relative to the lowest isomer listed (kcal/mol)
O=C(N[C@H]1CCCS1)[C@@H](O[C@H]1COCCCS1)c1ccccn1,3.9
O=C(N[C@H]1CCCS1)[C@@H](O[C@@H]1COCCCS1)c1ccccn1,1.6
O=C(N[C@H]1CCCS1)[C@H](O[C@H]1COCCCS1)c1ccccn1,0.7
O=C(N[C@H]1CCCS1)[C@H](O[C@@H]1COCCCS1)c1ccccn1,0.0

C5H9NO (±0.3 kcal/mol):

isomer,ΔH relative to the lowest isomer listed (kcal/mol)
COCC1=C[C@H]1N,88.3
C#CCNCOC,75.7
CC(C)(C)C#[N+][O-],68.3
C#C[C@H](CN)CO,60.0
CC#CC[C@H](N)O,48.4
NC[C@H]1C=COC1,38.8
O=C[C@H]1CCCN1,27.7
CC[C@H]1CC(=O)N1,19.0
C[C@H]1NC(=O)[C@@H]1C,17.2
CC(=O)/C=C(/C)N,11.1
C/C=C(\C)C(N)=O,10.7
C[C@H]1CCC(=O)N1,0.0

C9H10FN3O3 (±0.7 kcal/mol):

isomer,ΔH relative to the lowest isomer listed (kcal/mol)
N[C@H](C(=O)NC[N+](=O)[O-])c1ccc(F)cc1,29.3
CCOc1cc(F)c([C@H](C=O)C(N)=O)nn1,0.0

C2H5NO4Si (±0.4 kcal/mol):

isomer,ΔH relative to the lowest isomer listed (kcal/mol)
O=CCO[SiH2][N+](=O)[O-],85.5
O=C(O)N([SiH3])C(=O)O,0.0

C5H8O3 (±0.18 kcal/mol):

isomer,ΔH relative to the lowest isomer listed (kcal/mol)
CO[C@H](O)/C=C\C=O,2.3
CO[C@H](O)/C=C/C=O,0.0

C10H12N4O3S (±0.3 kcal/mol):

isomer,ΔH relative to the lowest isomer listed (kcal/mol)
O=C(N[C@H]1COC[C@H]1S)c1ccnnc1/C=N\O,3.8
O=C(N[C@H]1COC[C@@H]1S)c1ccnnc1/C=N\O,3.2
O=C(N[C@H]1COC[C@H]1S)c1ccnnc1/C=N/O,2.8
O=C(N[C@H]1COC[C@@H]1S)c1ccnnc1/C=N/O,0.0